# Computed isomers of C11H16O3 (isolated molecules, 298.15 K, ±0.2 kcal/mol)

isomer                               relative enthalpy (kcal/mol)
CC(=O)C[C@H]1CC[C@@H](CC(C)=O)C1=O   1.3
CC(=O)C[C@@H]1CC[C@@H](CC(C)=O)C1=O  0.0